## Geometry, computed (isolated molecules, Å, at the energy minimum)

31
C10H18O3
H 2.123 -2.751 1.508
H 1.986 0.318 1.251
H 3.518 1.360 -1.180
C 1.288 0.031 -2.136
H 1.109 0.758 -2.928
C -3.531 1.854 -0.077
C 1.480 0.738 -0.800
H 0.412 -2.987 1.875
C -2.767 -0.438 0.822
H 2.179 -0.542 -2.401
C 1.839 -0.237 0.320
O -2.372 1.401 -0.785
H -1.822 1.506 1.250
H 0.538 1.225 -0.537
H 0.437 -0.650 -2.122
H 1.309 -1.658 2.636
H 2.793 -0.720 0.085
C 1.186 -2.238 1.722
H -4.462 1.401 -0.394
H 2.691 2.337 0.033
H -3.579 -0.805 0.200
C -1.553 -1.288 0.524
H -3.038 -0.602 1.867
C -2.527 1.025 0.585
H 2.306 2.540 -1.677
H 0.659 -1.925 -0.329
H -3.559 2.918 0.115
C 0.821 -1.331 0.568
C 2.559 1.807 -0.911
O -1.600 -2.393 0.047
O -0.425 -0.655 0.869

Structure: CC(C)C[C@@H](C)OC(=O)C[C@@H]1CO1

32
C10H18O4
O 0.184 -0.321 -5.497
H 0.253 1.462 -3.717
H -1.350 1.658 -1.758
H 1.508 -0.361 0.560
C 1.093 1.600 2.416
O 1.194 0.075 -1.711
H -0.955 1.860 4.224
C -0.181 0.769 2.517
H -0.884 -1.246 2.228
H -0.034 0.417 4.646
C 0.049 -0.687 2.118
H 1.881 1.168 3.037
H 0.772 -1.137 2.807
H -1.672 0.261 4.011
H 1.466 1.660 1.394
C 0.571 -0.895 0.712
O -0.412 -0.310 -0.180
H 1.087 -2.454 -0.676
H -0.192 -2.889 0.471
C -0.655 0.868 -3.637
O -0.700 -1.534 -3.835
C -0.404 -0.462 -4.294
H -1.428 1.378 -4.213
C -1.078 0.696 -2.194
H 1.493 -2.808 1.008
C 0.750 -2.354 0.353
H 0.916 2.617 2.764
C 0.040 0.118 -1.363
H -0.922 1.190 1.832
H -1.944 0.043 -2.108
H 0.302 -1.214 -5.846
C -0.747 0.831 3.930

Structure: CC(C)C[C@@H](C)OC(=O)CCC(=O)O

28
C8H17NO2
C 0.040 -2.288 1.206
C -0.435 0.166 1.546
H -1.489 -0.097 1.669
H -1.385 -1.601 -2.859
C -1.040 2.542 1.996
N 0.237 -1.453 -4.163
C 0.325 -1.192 -1.677
H -1.021 -2.521 1.297
H -0.752 0.010 -3.050
C 1.121 2.033 0.840
H -1.026 3.567 1.626
C -0.459 -1.037 -2.966
H 1.681 1.919 1.771
H -0.549 2.533 2.972
H 0.502 -2.425 -4.078
C 0.223 -0.883 0.674
H 1.108 -0.945 -4.242
H 1.626 1.451 0.070
C -0.328 1.601 1.033
H 1.172 3.082 0.548
H -0.834 1.649 0.066
O -0.403 -0.782 -0.630
H 1.283 -0.675 0.543
H 0.026 0.105 2.537
O 1.450 -1.620 -1.605
H -2.079 2.248 2.142
H 0.510 -3.012 0.543
H 0.499 -2.374 2.190

Structure: CC(C)C[C@@H](C)OC(=O)CN

21
C5H11BO4
H -2.164 1.869 -0.950
H 2.207 0.853 -1.097
O 0.393 -0.549 0.303
C 1.550 0.152 0.831
H -1.699 -1.582 -0.386
H 1.216 1.138 1.149
H 2.901 -0.705 -0.602
H 2.887 -0.195 2.465
O -0.350 1.368 -0.594
B -2.995 0.148 -0.987
H -4.911 -0.027 -1.117
O -4.137 -0.590 -1.048
C -1.620 -0.641 -0.924
C 2.594 0.282 -0.256
C -0.479 0.175 -0.400
H 2.302 -1.669 1.684
H 1.235 -0.754 2.757
C 2.019 -0.669 2.008
H -1.362 -0.899 -1.958
H 3.470 0.798 0.136
O -3.057 1.500 -1.013

Structure: CC(C)OC(=O)CB(O)O

20
C6H10F2O2
H 0.199 -1.708 -1.097
O -0.056 0.266 -0.570
C 0.820 0.146 0.430
H -1.371 -1.624 0.807
C -1.052 -0.659 -2.504
H 2.235 1.720 0.330
H -1.820 0.113 -2.494
F 2.230 2.654 2.698
H -1.469 -1.554 -2.963
C -1.732 -1.434 -0.201
H 0.592 2.273 0.674
H -0.218 -0.313 -3.110
H -2.159 -2.357 -0.593
C 1.639 1.480 2.353
C -0.604 -0.973 -1.097
H -2.515 -0.678 -0.165
H 2.285 0.661 2.654
C 1.322 1.495 0.882
F 0.485 1.391 3.064
O 1.190 -0.899 0.902

Structure: CC(C)OC(=O)CC(F)F

27
C9H16O2
C -1.821 -2.110 1.825
H 2.488 2.528 -2.314
C 0.974 0.591 -0.171
H -0.761 0.384 -2.934
H -2.097 -0.018 2.208
H 0.610 -0.684 -2.573
H 1.577 -0.317 -0.240
H 0.183 2.118 -1.452
H -0.588 0.112 4.178
O -0.147 -0.373 1.656
H -1.046 -2.867 1.946
C 0.300 0.355 -2.704
C 1.281 1.115 -3.624
C 0.803 1.224 -1.531
C -1.339 -0.783 2.369
C -0.341 0.225 0.468
H -2.707 -2.434 2.370
H -1.805 -1.147 4.427
H -2.077 -2.024 0.772
H -0.155 -1.590 3.970
C -0.945 -0.854 3.826
H 1.504 1.256 0.515
H 2.856 0.801 -2.140
H 1.807 0.550 -4.390
H 0.801 1.977 -4.085
C 2.070 1.525 -2.361
O -1.427 0.440 -0.009

Structure: CC(C)OC(=O)CC1CCC1